# Enthalpies of homolysis, computed (gas phase, 298.15 K, ±0.5 kcal/mol)

## O=CCC=C=C[N+](=O)[O-]

bond: radicals formed; enthalpy of homolysis (kcal/mol)
- C-N: [CH]=C=CCC=O + O=[N+][O-]; 46.9
- C-C: formyl radical ([CH]=O) + [CH2]C=C=C[N+](=O)[O-]; 69.8
- C-C: [CH2]C=O + [CH]=C=C[N+](=O)[O-]; 72.2
- C-H: O=C[CH]C=C=C[N+](=O)[O-] + hydrogen atom ([H]); 82.3
- C-H: O=CC[C]=C=C[N+](=O)[O-] + hydrogen atom ([H]); 88.0
- C-H: O=[C]CC=C=C[N+](=O)[O-] + hydrogen atom ([H]); 89.8
- C-H: O=CCC=C=[C][N+](=O)[O-] + hydrogen atom ([H]); 102.9

## O=[N+]([O-])CC=C=CCO

- C-N: O=[N+][O-] + [CH2]C=C=CCO; 47.7
- C-C: [CH]=C=CC[N+](=O)[O-] + [CH2]O; 76.8
- C-H: O=[N+]([O-])CC=C=C[CH]O + hydrogen atom ([H]); 78.9
- C-C: [CH2][N+](=O)[O-] + [CH]=C=CCO; 79.1
- C-O: [CH2]C=C=CC[N+](=O)[O-] + hydroxyl radical ([OH]); 81.3
- C-H: O=[N+]([O-])[CH]C=C=CCO + hydrogen atom ([H]); 85.4
- C-H: O=[N+]([O-])CC=C=[C]CO + hydrogen atom ([H]); 90.4
- C-H: O=[N+]([O-])C[C]=C=CCO + hydrogen atom ([H]); 90.9
- O-H: [O]CC=C=CC[N+](=O)[O-] + hydrogen atom ([H]); 106.2

## OCC=C=CCB(O)O

- C-C: [CH2]O + [CH]=C=CCB(O)O; 77.3
- C-C: [CH]=C=CCO + [CH2]B(O)O; 78.6
- C-H: O[CH]C=C=CCB(O)O + hydrogen atom ([H]); 83.2
- C-O: hydroxyl radical ([OH]) + [CH2]C=C=CCB(O)O; 83.8
- C-H: OCC=C=C[CH]B(O)O + hydrogen atom ([H]); 86.4
- C-H: OCC=C=[C]CB(O)O + hydrogen atom ([H]); 86.7
- C-H: OC[C]=C=CCB(O)O + hydrogen atom ([H]); 91.2
- C-B: [CH2]C=C=CCO + O[B]O; 94.3
- O-H: [O]CC=C=CCB(O)O + hydrogen atom ([H]); 105.7
- O-H: [O]B(O)CC=C=CCO + hydrogen atom ([H]); 113.9
- B-O: O[B]CC=C=CCO + hydroxyl radical ([OH]); 149.5

## OCCCC=C=CCF

- C-C: [CH2]CO + [CH2]C=C=CCF; 77.7
- C-C: [CH]=C=CCCCO + [CH2]F; 80.1
- C-C: [CH2]CCO + [CH]=C=CCF; 80.5
- C-H: OCCCC=C=C[CH]F + hydrogen atom ([H]); 86.9
- C-H: OCC[CH]C=C=CCF + hydrogen atom ([H]); 86.9
- C-C: [CH2]O + [CH2]CC=C=CCF; 87.2
- C-H: OCCC[C]=C=CCF + hydrogen atom ([H]); 87.7
- C-H: OCCCC=C=[C]CF + hydrogen atom ([H]); 90.4
- C-O: hydroxyl radical ([OH]) + [CH2]CCC=C=CCF; 94.8
- C-H: O[CH]CCC=C=CCF + hydrogen atom ([H]); 95.6
- C-H: OC[CH]CC=C=CCF + hydrogen atom ([H]); 99.7
- C-F: [CH2]C=C=CCCCO + fluorine atom ([F]); 99.7
- O-H: [O]CCCC=C=CCF + hydrogen atom ([H]); 105.3

## SC=C=CCC1CC1

- C-S: sulfanyl radical ([SH]) + [CH]=C=CCC1CC1; 64.3
- C-C: [CH]=C=CS + [CH2]C1CC1; 73.1
- S-H: [S]C=C=CCC1CC1 + hydrogen atom ([H]); 79.6
- C-H: SC=C=C[CH]C1CC1 + hydrogen atom ([H]); 83.8
- C-H: SC=C=[C]CC1CC1 + hydrogen atom ([H]); 84.2
- C-C: [CH2]C=C=CS + [CH]1CC1; 85.6
- C-H: S[C]=C=CCC1CC1 + hydrogen atom ([H]); 88.5
- C-H: SC=C=CC[C]1CC1 + hydrogen atom ([H]); 107.1
- C-H: SC=C=CCC1[CH]C1 + hydrogen atom ([H]); 108.7

## SCC=C=CC1CO1

- C-S: sulfanyl radical ([SH]) + [CH2]C=C=CC1CO1; 61.2
- C-C: [CH2]S + [CH]=C=CC1CO1; 71.5
- C-H: S[CH]C=C=CC1CO1 + hydrogen atom ([H]); 83.6
- C-C: [CH]=C=CCS + [CH]1CO1; 84.6
- S-H: [S]CC=C=CC1CO1 + hydrogen atom ([H]); 86.8
- C-H: SC[C]=C=CC1CO1 + hydrogen atom ([H]); 87.8
- C-H: SCC=C=[C]C1CO1 + hydrogen atom ([H]); 88.8
- C-H: SCC=C=C[C]1CO1 + hydrogen atom ([H]); 96.3
- C-H: SCC=C=CC1[CH]O1 + hydrogen atom ([H]); 103.6